Vibrations of O=C(OCOC(F)(F)F)OC[C@H]1CO1, C6H7F3O5 (computed, gas phase, harmonic):

Vibrational wavenumbers, cm⁻¹: 26, 30, 33, 57, 84, 98, 121, 195, 244, 289, 317, 349, 422, 444, 467, 524, 606, 617, 661, 688, 710, 800, 810, 864, 874, 930, 947, 1007, 1026, 1097, 1106, 1144, 1165, 1168, 1187, 1194, 1213, 1258, 1284, 1300, 1324, 1341, 1365, 1389, 1460, 1472, 1482, 1518, 1537, 1815, 3085, 3115, 3125, 3154, 3170, 3201, 3212
Zero-point energy: 3.975 eV
Entropy at 298.15 K (vibrations below 60 cm^-1 counted as 60): 489.4 J/(mol K)
Rotational constants (GHz): 2.409, 0.237, 0.236